## Geometry, calculated (gas phase, Å, at the energy minimum)

27
C8H14N2O2S
C -0.048 0.413 0.319
C -0.812 1.735 0.360
H -2.294 -1.177 0.309
H -2.524 1.011 1.430
H -0.420 0.009 -1.768
H 1.975 -1.043 -1.976
H -2.851 2.437 0.434
H -2.506 -1.244 -1.450
O 2.915 -2.414 1.386
H -0.219 -0.114 1.263
H 1.800 1.292 0.983
S 0.168 -2.102 -0.804
N 2.376 -1.319 1.399
H 3.351 -0.305 -0.100
O 1.935 -0.768 2.394
H -0.608 2.304 -0.552
C 1.868 -1.546 -1.013
H 1.618 1.221 -0.763
H 2.495 -2.433 -1.012
N -2.739 0.673 -0.663
H -3.744 0.569 -0.654
C -2.110 -0.640 -0.634
C -0.607 -0.464 -0.799
C -2.309 1.493 0.464
C 2.309 -0.581 0.075
C 1.448 0.666 0.165
H -0.468 2.330 1.208

Structure: O=[N+]([O-])[C@H]1CS[C@H]2CNCC[C@@H]2C1